Electron affinities of radicals, calculated (isolated molecules, 298.15 K, machine-learned potential, ±2 kJ/mol)

radical: anion; electron affinity (kJ/mol)
CC(=O)CCC(N)C[NH]: CC(=O)CCC(N)C[NH-]; 118
CC(=O)CCC([NH])CN: CC(=O)CCC([NH-])CN; 125
[CH2]C(=O)NC(CCN)CN(C)C: [CH2-]C(=O)NC(CCN)CN(C)C; 155
[CH2]C(=O)NC(CCN)CCS(C)(=O)=O: [CH2-]C(=O)NC(CCN)CCS(C)(=O)=O; 182
[CH2]C(=O)NC(CCCl)Cc1ccccc1: [CH2-]C(=O)NC(CCCl)Cc1ccccc1; 185
CC(=O)NC(CC[NH])CCS(C)(=O)=O: CC(=O)NC(CC[NH-])CCS(C)(=O)=O; 192
CC(=O)CCC([CH]C(N)=O)C(C)=O: CC(=O)CCC([CH-]C(N)=O)C(C)=O; 194
CC(=O)[CH]CC(N)CN: CC(=O)[CH-]CC(N)CN; 197
[CH2]C(=O)NC(CCS)C[N+](=O)[O-]: [CH2-]C(=O)NC(CCS)C[N+](=O)[O-]; 200
CC(=O)NC(C[CH]C#N)CCc1ccccc1: CC(=O)NC(C[CH-]C#N)CCc1ccccc1; 200
CC(=O)NC([CH]C(N)=O)CCC1CC1: CC(=O)NC([CH-]C(N)=O)CCC1CC1; 204
[CH2]C(=O)NC(CCC1CC1)CC(N)=O: [CH2-]C(=O)NC(CCC1CC1)CC(N)=O; 208
[CH2]C(=O)NC(CCC(N)=O)CCc1ccccc1: [CH2-]C(=O)NC(CCC(N)=O)CCc1ccccc1; 208
[CH2]C(=O)NC(CCC#N)CCc1ccccc1: [CH2-]C(=O)NC(CCC#N)CCc1ccccc1; 209
CC(=O)[CH]CC(CC1CC1)C(F)(F)F: CC(=O)[CH-]CC(CC1CC1)C(F)(F)F; 211
[CH2]C(=O)CCC(N)CN: [CH2-]C(=O)CCC(N)CN; 211
CC(=O)NC(C[CH]C(N)=O)CCc1ccccc1: CC(=O)NC(C[CH-]C(N)=O)CCc1ccccc1; 217
[CH2]C(=O)CCC(Cl)CF: [CH2-]C(=O)CCC(Cl)CF; 220
[CH2]C(=O)NC(CCN(C)C)CC(=O)O: [CH2-]C(=O)NC(CCN(C)C)CC(=O)O; 221
[CH2]C(=O)CCC(CC1CC1)C(F)(F)F: [CH2-]C(=O)CCC(CC1CC1)C(F)(F)F; 222
CC(=O)NC([CH]C(=O)O)CCN(C)C: CC(=O)NC([CH-]C(=O)O)CCN(C)C; 222
CC(=O)CC[C](CC(N)=O)C(C)=O: CC(=O)CC[C-](CC(N)=O)C(C)=O; 225
CC(=O)[CH]CC(Cl)CF: CC(=O)[CH-]CC(Cl)CF; 227
CC(=O)NC(C[CH]S(C)(=O)=O)CCN: CC(=O)NC(C[CH-]S(C)(=O)=O)CCN; 236
[CH2]S(=O)(=O)CCC(CCN)NC(C)=O: [CH2-]S(=O)(=O)CCC(CCN)NC(C)=O; 248
[CH2]C(=O)C(CCC(C)=O)CC(N)=O: [CH2-]C(=O)C(CCC(C)=O)CC(N)=O; 259
CC(=O)[CH]CC(CC(N)=O)C(C)=O: CC(=O)[CH-]CC(CC(N)=O)C(C)=O; 261
CC(=O)[N]C(CCN)CN(C)C: CC(=O)[N-]C(CCN)CN(C)C; 267
[CH2]C(=O)CCC(CC(N)=O)C(C)=O: [CH2-]C(=O)CCC(CC(N)=O)C(C)=O; 272
CC(=O)NC(CC[S])C[N+](=O)[O-]: CC(=O)NC(CC[S-])C[N+](=O)[O-]; 287
CC(=O)[N]C(CCCl)Cc1ccccc1: CC(=O)[N-]C(CCCl)Cc1ccccc1; 304
CC(=O)CCC(CC([NH])=O)C(C)=O: CC(=O)CCC(CC([NH-])=O)C(C)=O; 306
CC(=O)[N]C(CCN(C)C)CC(=O)O: CC(=O)[N-]C(CCN(C)C)CC(=O)O; 311
CC(=O)[N]C(CCN)CCS(C)(=O)=O: CC(=O)[N-]C(CCN)CCS(C)(=O)=O; 313
CC(=O)[N]C(CCC(N)=O)CCc1ccccc1: CC(=O)[N-]C(CCC(N)=O)CCc1ccccc1; 319
CC(=O)[N]C(CCC1CC1)CC(N)=O: CC(=O)[N-]C(CCC1CC1)CC(N)=O; 319
CC(=O)[N]C(CCC#N)CCc1ccccc1: CC(=O)[N-]C(CCC#N)CCc1ccccc1; 324
CC(=O)NC(CCC([NH])=O)CCc1ccccc1: CC(=O)NC(CCC([NH-])=O)CCc1ccccc1; 331
CC(=O)[N]C(CCS)C[N+](=O)[O-]: CC(=O)[N-]C(CCS)C[N+](=O)[O-]; 334
CC(=O)NC(CCC1CC1)CC([NH])=O: CC(=O)NC(CCC1CC1)CC([NH-])=O; 337
CC(=O)NC(CCN(C)C)CC([O])=O: CC(=O)NC(CCN(C)C)CC(=O)[O-]; 376